## Bond dissociation enthalpies (computed, isolated molecules, 298.15 K, ±2 kJ/mol)

### FC(F)C1C=C1c1ccc(Cl)cc1

| bond | radicals formed | bond dissociation enthalpy (kJ/mol) |
| --- | --- | --- |
| C-C | F[CH]F + Clc1ccc(C2=C[CH]2)cc1 | 401.9 |
| C-Cl | FC(F)C1C=C1c1cc[c]cc1 + [Cl] | 405.3 |
| C-H | FC(F)[C]1C=C1c1ccc(Cl)cc1 + [H] | 419.6 |
| C-H | F[C](F)C1C=C1c1ccc(Cl)cc1 + [H] | 421.4 |
| C-H | FC(F)C1[C]=C1c1ccc(Cl)cc1 + [H] | 466.2 |
| C-H | FC(F)C1C=C1c1[c]cc(Cl)cc1 + [H] | 476.2 |
| C-H | FC(F)C1C=C1c1c[c]c(Cl)cc1 + [H] | 479.6 |
| C-F | [F] + F[CH]C1C=C1c1ccc(Cl)cc1 | 501.0 |
| C-C | FC(F)C1[C]=C1 + Clc1cc[c]cc1 | 506.5 |

### CC(=O)OCNS(=O)(=O)CCN

| bond | radicals formed | bond dissociation enthalpy (kJ/mol) |
| --- | --- | --- |
| C-S | CC(=O)OCN[S](=O)=O + [CH2]CN | 310.6 |
| N-S | CC(=O)OC[NH] + NCC[S](=O)=O | 314.5 |
| C-N | [CH2]CS(=O)(=O)NCOC(C)=O + [NH2] | 348.1 |
| C-C | [CH2]S(=O)(=O)NCOC(C)=O + [CH2]N | 349.5 |
| C-O | CC([O])=O + [CH2]NS(=O)(=O)CCN | 355.4 |
| C-H | CC(=O)OCNS(=O)(=O)C[CH]N + [H] | 375.8 |
| C-N | [CH2]OC(C)=O + [NH]S(=O)(=O)CCN | 379.0 |
| C-C | [CH3] + NCCS(=O)(=O)NCO[C]=O | 402.4 |
| C-H | [CH2]C(=O)OCNS(=O)(=O)CCN + [H] | 408.7 |
| C-H | CC(=O)O[CH]NS(=O)(=O)CCN + [H] | 410.2 |
| N-H | CC(=O)OCNS(=O)(=O)CC[NH] + [H] | 413.3 |
| C-O | C[C]=O + NCCS(=O)(=O)NC[O] | 413.9 |
| C-H | CC(=O)OCNS(=O)(=O)[CH]CN + [H] | 420.2 |
| N-H | CC(=O)OC[N]S(=O)(=O)CCN + [H] | 439.5 |

### COc1c[nH]nc1Cl

| bond | radicals formed | bond dissociation enthalpy (kJ/mol) |
| --- | --- | --- |
| C-O | [CH3] + [O]c1c[nH]nc1Cl | 251.5 |
| N-H | COC1=C[N]N=C1Cl + [H] | 403.4 |
| C-H | [CH2]Oc1c[nH]nc1Cl + [H] | 410.1 |
| C-Cl | COc1[c]n[nH]c1 + [Cl] | 416.4 |
| C-O | C[O] + Clc1[c]c[nH]n1 | 438.5 |
| C-H | COc1[c][nH]nc1Cl + [H] | 501.9 |